Bond lengths and angles, calculated (isolated molecules, atoms numbered as in the SMILES, hydrogens last):

**CS(=O)(=O)[C@H]1CC[C@H](CN)C[C@@H]1N**

bond: length (Å)
C1-S2: 1.769
S2=O3: 1.438
S2=O4: 1.436
S2-C5: 1.798
C5-C6: 1.531
C6-C7: 1.523
C7-C8: 1.521
C8-C9: 1.521
C9-N10: 1.461
C8-C11: 1.520
C11-C12: 1.525
C12-N13: 1.459
C12-C5: 1.537

angle: value (degrees)
C1-S2-O3: 106.7
C1-S2-O4: 108.0
C1-S2-C5: 104.4
O3-S2-O4: 119.0
O3-S2-C5: 109.5
O4-S2-C5: 108.2
S2-C5-C6: 108.6
S2-C5-C12: 109.7
C6-C5-C12: 112.6
C5-C6-C7: 112.2
C6-C7-C8: 110.8
C7-C8-C9: 111.2
C7-C8-C11: 108.9
C9-C8-C11: 111.7

**CS(=O)(=O)[C@H]1CC[C@@H](CN)C[C@H]1N**

bond: length (Å)
C1-S2: 1.765
S2=O3: 1.437
S2=O4: 1.438
S2-C5: 1.807
C5-C6: 1.533
C6-C7: 1.525
C7-C8: 1.526
C8-C9: 1.521
C9-N10: 1.464
C8-C11: 1.527
C11-C12: 1.522
C12-N13: 1.463
C12-C5: 1.533

angle: value (degrees)
C1-S2-O3: 108.0
C1-S2-O4: 106.8
C1-S2-C5: 105.9
O3-S2-O4: 119.0
O3-S2-C5: 110.6
O4-S2-C5: 105.8
S2-C5-C6: 108.7
S2-C5-C12: 116.9
C6-C5-C12: 109.7
C5-C6-C7: 112.2
C6-C7-C8: 112.0
C7-C8-C9: 110.3
C7-C8-C11: 110.7
C9-C8-C11: 111.4

**CC(=O)Oc1ccc2nc[nH]c2c1**

bond: length (Å)
C1-C2: 1.498
C2=O3: 1.199
C2-O4: 1.361
O4-C5: 1.394
C5:C6: 1.401
C6:C7: 1.383
C7:C8: 1.395
C8:N9: 1.388
N9:C10: 1.303
C10:N11: 1.370
N11:C12: 1.377
C12:C13: 1.392
C13:C5: 1.381
C12:C8: 1.404

angle: value (degrees)
C1-C2-O3: 126.0
C1-C2-O4: 109.7
O3-C2-O4: 124.4
C2-O4-C5: 119.2
O4-C5-C6: 115.6
O4-C5-C13: 121.3
C6-C5-C13: 123.0
C5-C6-C7: 120.7
C6-C7-C8: 117.9
C7-C8-N9: 129.7
C7-C8-C12: 119.8
N9-C8-C12: 110.5
C8-N9-C10: 104.4
N9-C10-N11: 113.7